# Calculated electron affinities of radicals (gas phase, 298.15 K, ±0.6 kcal/mol)

radical                         anion                            electron affinity (kcal/mol)
[NH]Cc1cccc(C(=O)CCl)c1         [NH-]Cc1cccc(C(=O)CCl)c1         32.9
[NH]Cc1cccc(C(=O)CCO)c1         [NH-]Cc1cccc(C(=O)CCO)c1         33.7
[NH]Cc1cccc(C(=O)CCc2ccccc2)c1  [NH-]Cc1cccc(C(=O)CCc2ccccc2)c1  34.5
[NH]Cc1cccc(C(=O)CC(F)(F)F)c1   [NH-]Cc1cccc(C(=O)CC(F)(F)F)c1   34.6
[NH]Cc1cccc(C(=O)CS)c1          [NH-]Cc1cccc(C(=O)CS)c1          34.6
NCc1cccc(C(=O)[CH]S)c1          NCc1cccc(C(=O)[CH-]S)c1          46.7
[NH]c1cccc(C(=O)CCO)c1          [NH-]c1cccc(C(=O)CCO)c1          48.9
[NH]c1cccc(C(=O)CBr)c1          [NH-]c1cccc(C(=O)CBr)c1          49.7
[NH]c1cccc(C(=O)CC=O)c1         [NH-]c1cccc(C(=O)CC=O)c1         50.9
[NH]c1cccc(C(=O)CC(F)(F)F)c1    [NH-]c1cccc(C(=O)CC(F)(F)F)c1    51.7
NCc1cccc(C(=O)[CH]Cc2ccccc2)c1  NCc1cccc(C(=O)[CH-]Cc2ccccc2)c1  52.0
O=C([CH]Br)c1cccc(C2CC2)c1      O=C([CH-]Br)c1cccc(C2CC2)c1      53.1
Nc1cccc(C(=O)[CH]Br)c1          Nc1cccc(C(=O)[CH-]Br)c1          53.2
NCc1cccc(C(=O)[CH]Cl)c1         NCc1cccc(C(=O)[CH-]Cl)c1         53.8
Nc1cccc(C(=O)[CH]CO)c1          Nc1cccc(C(=O)[CH-]CO)c1          53.8
NCc1cccc(C(=O)[CH]CO)c1         NCc1cccc(C(=O)[CH-]CO)c1         56.2
Nc1cccc(C(=O)CC[O])c1           Nc1cccc(C(=O)CC[O-])c1           56.8
[NH]c1cccc(C(=O)CC(=O)O)c1      [NH-]c1cccc(C(=O)CC(=O)O)c1      57.0
NCc1cccc(C(=O)CC[O])c1          NCc1cccc(C(=O)CC[O-])c1          58.7
NCc1cccc(C(=O)C[S])c1           NCc1cccc(C(=O)C[S-])c1           60.5
O=C([CH]Br)c1cccc(C(F)(F)F)c1   O=C([CH-]Br)c1cccc(C(F)(F)F)c1   61.4
Nc1cccc(C(=O)[CH]C(F)(F)F)c1    Nc1cccc(C(=O)[CH-]C(F)(F)F)c1    66.3
Nc1cccc(C(=O)[CH]C=O)c1         Nc1cccc(C(=O)[CH-]C=O)c1         67.9
NCc1cccc(C(=O)[CH]C(F)(F)F)c1   NCc1cccc(C(=O)[CH-]C(F)(F)F)c1   68.3
Nc1cccc(C(=O)[CH]C(=O)O)c1      Nc1cccc(C(=O)[CH-]C(=O)O)c1      76.5
Nc1cccc(C(=O)CC([O])=O)c1       Nc1cccc(C(=O)CC(=O)[O-])c1       89.4